**Proton affinities, calculated (isolated molecules, 298.15 K, machine-learned potential, ±0.02 eV)**

CN(O)c1ccncn1:

ion formed: atom, proton affinity (eV)
CN(O)c1cc[nH+]cn1: N, 9.925
CN(O)c1ccnc[nH+]1: N, 9.593
C[NH+](O)c1ccncn1: N, 8.916

CN(O)c1ncccn1:

CN(O)c1nccc[nH+]1: N, 9.699
C[NH+](O)c1ncccn1: N, 9.219

CN(O)c1nnc(C#N)n1C(CP(C)C)NN:

CN(O)c1nnc(C#N)n1C(C[PH+](C)C)NN: P, 9.824
CN(O)c1[nH+]nc(C#N)n1C(CP(C)C)NN: N, 9.798
CN(O)c1n[nH+]c(C#N)n1C(CP(C)C)NN: N, 9.653
CN(O)c1nnc(C#N)n1C(CP(C)C)[NH2+]N: N, 9.388
CN(O)c1nnc(C#N)n1C(CP(C)C)N[NH3+]: N, 9.322
C[NH+](O)c1nnc(C#N)n1C(CP(C)C)NN: N, 9.202
CN(O)c1nnc(C#[NH+])n1C(CP(C)C)NN: N, 8.642